**Deprotonation enthalpies (computed, gas phase, 298.15 K, ±2 kJ/mol)**

**CCC(O)CCl**

ion formed: atom | deprotonation enthalpy (kJ/mol)
- CCC([O-])CCl: O | 1530

**COc1cccc(C(=O)OCC(N)=O)c1**

- COc1cccc(C(=O)OCC([NH-])=O)c1: N | 1475
- COc1cccc(C(=O)O[CH-]C(N)=O)c1: C | 1527

**CS(=O)(=O)c1ccc(Br)cn1**

- [CH2-]S(=O)(=O)c1ccc(Br)cn1: C | 1502

**NCc1ncccc1Br**

- [NH-]Cc1ncccc1Br: N | 1620